## Conformers (calculated, gas phase, atoms numbered as in the SMILES, hydrogens last, ±0.1 kcal/mol)

### C1C[C@@H]2C[C@@H]3CC[C@@H]3C[C@H]2N1

conformer: shape, energy above the lowest (kcal/mol)
1: differs in other angles, 0.00
2: differs in other angles, 4.39

### C1C[C@@H]2C[C@@H]3CC[C@H]3C[C@H]2SCO1

1: C2 on C3 equatorial; C6 on C5 equatorial; C7 on C8 equatorial; S11 on C10 equatorial, 0.00
2: C2 on C3 equatorial; C6 on C5 equatorial; C7 on C8 equatorial; S11 on C10 equatorial, 0.27
3: C2 on C3 equatorial; C6 on C5 equatorial; C7 on C8 equatorial; S11 on C10 equatorial, 1.34

### C1C[C@@H]2C[C@H]3CC[C@@H]3C[C@H]2SCO1

1: differs in other angles, 0.00
2: differs in other angles, 1.48
3: differs in other angles, 2.70
4: differs in other angles, 3.02

### C1C[C@@H]2C[C@@H]3CC[C@@H]3N[C@@H]2CCO1

1: differs in other angles, 0.00
2: differs in other angles, 0.62
3: differs in other angles, 1.63
4: differs in other angles, 2.97

### C1C[C@@H]2C[C@@H]3CC[C@@H]3N[C@H]2CCO1

1: differs in other angles, 0.00
2: differs in other angles, 1.34
3: C2 on C3 equatorial; C6 on C5 axial; C7 on C8 axial; C11 on C10 equatorial, 2.65
4: differs in other angles, 6.34

### C1C[C@@H]2C[C@@H]3CC[C@H]3N[C@@H]2CCO1

1: C2 on C3 equatorial; C6 on C5 equatorial; C7 on C8 equatorial; C11 on C10 axial, 0.00
2: C2 on C3 equatorial; C6 on C5 equatorial; C7 on C8 equatorial; C11 on C10 axial, 2.10
3: differs in other angles, 3.87
4: differs in other angles, 5.48
5: differs in other angles, 7.48